## Conformers of CC(C)(CC#N)c1cncc(S(N)(=O)=O)c1 (calculated, gas phase, atoms numbered as in the SMILES, hydrogens last, from a machine-learned potential, ±0.004 eV)

| conformer | shape | energy above the lowest (eV) |
| --- | --- | --- |
| 1 | C1-C2-C4-C5 -179°; C1-C2-C7-C8 -52°; C10-C11-S12-N13 -86°; C11-S12-N13-H27 119° | 0.000 |
| 2 | C1-C2-C4-C5 -179°; C1-C2-C7-C8 -53°; C10-C11-S12-N13 -95°; C11-S12-N13-H27 113° | 0.002 |
| 3 | C1-C2-C4-C5 -60°; C1-C2-C7-C8 178°; C10-C11-S12-N13 -99°; C11-S12-N13-H27 -125° | 0.011 |
| 4 | C1-C2-C4-C5 59°; C1-C2-C7-C8 -178°; C10-C11-S12-N13 -95°; C11-S12-N13-H27 -124° | 0.012 |
| 5 | C1-C2-C4-C5 60°; C1-C2-C7-C8 -124°; C10-C11-S12-N13 -87°; C11-S12-N13-H27 115° | 0.014 |